Conformers, calculated (gas phase, atoms numbered as in the SMILES, hydrogens last, machine-learned potential, ±0.004 eV)

NC(=O)[C@@H]1[C@H]2CCN[C@]2(Br)CC[C@H]1S(=O)(=O)N[C@](N)(NO)C(N)=O

conformer,shape,ΔE (eV)
1,H25-N1-C2-O3 163°; N1-C2-C4-C5 -124°; C12-C13-S14-O15 90°; C13-S14-N17-C18 176°; S14-N17-C18-N19 36°; C2 on C4 equatorial; C6 on C5 equatorial; N8 on C9 equatorial; Br10 on C9 axial; S14 on C13 equatorial; hydrogen bond N23-H···O3 2.04 Å,0.000
2,H25-N1-C2-O3 -13°; N1-C2-C4-C5 62°; C12-C13-S14-O15 -63°; C13-S14-N17-C18 105°; S14-N17-C18-N19 -173°; C2 on C4 equatorial; C6 on C5 equatorial; N8 on C9 equatorial; Br10 on C9 axial; S14 on C13 equatorial; hydrogen bond N1-H···O24 2.05 Å; hydrogen bond N20-H···O15 2.13 Å,0.003
3,H25-N1-C2-O3 -7°; N1-C2-C4-C5 66°; C12-C13-S14-O15 -65°; C13-S14-N17-C18 103°; S14-N17-C18-N19 -152°; C2 on C4 equatorial; C6 on C5 equatorial; N8 on C9 equatorial; Br10 on C9 axial; S14 on C13 equatorial; hydrogen bond N1-H···O24 2.16 Å; hydrogen bond N23-H···O21 1.98 Å,0.052
4,H25-N1-C2-O3 -155°; N1-C2-C4-C5 84°; C12-C13-S14-O15 32°; C13-S14-N17-C18 -77°; S14-N17-C18-N19 179°; C2 on C4 equatorial; C6 on C5 equatorial; N8 on C9 equatorial; Br10 on C9 axial; S14 on C13 equatorial; hydrogen bond O21-H···O24 1.92 Å,0.132
5,H25-N1-C2-O3 -165°; N1-C2-C4-C5 63°; C12-C13-S14-O15 -71°; C13-S14-N17-C18 99°; S14-N17-C18-N19 -175°; C2 on C4 equatorial; C6 on C5 equatorial; N8 on C9 equatorial; Br10 on C9 axial; S14 on C13 equatorial; hydrogen bond N23-H···O15 1.99 Å,0.253

NC(=O)[C@@H]1C[C@@H](B(O)O)[C@@H]2[C@@H]1CCN[C@@H]2C(=O)O

conformer,shape,ΔE (eV)
1,H19-N1-C2-O3 -7°; N1-C2-C4-C5 -137°; C5-C6-B7-O8 180°; C6-B7-O8-H25 -180°; C6-B7-O9-H26 180°; C6 on C10 equatorial; C4 on C11 equatorial; C16 on C15 axial; hydrogen bond O18-H···N14 1.93 Å,0.000
2,H19-N1-C2-O3 -180°; N1-C2-C4-C5 -145°; C5-C6-B7-O8 64°; C6-B7-O8-H25 8°; C6-B7-O9-H26 -1°; C6 on C10 equatorial; C4 on C11 equatorial; C16 on C15 axial; hydrogen bond O8-H···O17 1.98 Å,0.182
3,H19-N1-C2-O3 170°; N1-C2-C4-C5 16°; C5-C6-B7-O8 -177°; C6-B7-O8-H25 2°; C6-B7-O9-H26 11°; C6 on C10 equatorial; C4 on C11 equatorial; C16 on C15 axial,0.253
4,H19-N1-C2-O3 169°; N1-C2-C4-C5 22°; C5-C6-B7-O8 -179°; C6-B7-O8-H25 -178°; C6-B7-O9-H26 178°; C6 on C10 equatorial; C4 on C11 equatorial; C16 on C15 axial,0.388

NC(=O)[C@@H]1C[C@@H](B(O)O)[C@@H]2[C@H]1CCN[C@@H]2C(=O)O

conformer,shape,ΔE (eV)
1,H19-N1-C2-O3 -8°; N1-C2-C4-C5 -73°; C5-C6-B7-O8 -158°; C6-B7-O8-H25 -171°; C6-B7-O9-H26 -178°; C6 on C10 axial; C4 on C11 equatorial; C16 on C15 equatorial,0.000
2,H19-N1-C2-O3 8°; N1-C2-C4-C5 50°; C5-C6-B7-O8 -162°; C6-B7-O8-H25 8°; C6-B7-O9-H26 -176°; C6 on C10 axial; C4 on C11 equatorial; C16 on C15 equatorial; hydrogen bond O18-H···N14 1.98 Å,0.021
3,H19-N1-C2-O3 -3°; N1-C2-C4-C5 9°; C5-C6-B7-O8 -160°; C6-B7-O8-H25 -171°; C6-B7-O9-H26 -178°; C6 on C10 axial; C4 on C11 equatorial; C16 on C15 equatorial,0.023
4,H19-N1-C2-O3 5°; N1-C2-C4-C5 -160°; C5-C6-B7-O8 -110°; C6-B7-O8-H25 -179°; C6-B7-O9-H26 -178°; C6 on C10 axial; C4 on C11 equatorial; C16 on C15 equatorial; hydrogen bond N14-H···O9 2.20 Å,0.132